A relaxed molecule, calculated positions (Å). Atoms in the order of the SMILES, hydrogens last

C[C@@H](CC=O)c1ccc(F)cc1

Bonds of each atom but hydrogen, with their lengths:
C1: C2 1.526, H13 1.091, H14 1.090, H15 1.088
C2: C1 1.526, C3 1.526, C6 1.513, H16 1.091
C3: C2 1.526, C4 1.505, H17 1.097, H18 1.094
C4: C3 1.505, O5 1.206, H19 1.105
O5: C4 1.206
C6: C2 1.513, C7 1.394, C12 1.397
C7: C6 1.394, C8 1.391, H20 1.080
C8: C7 1.391, C9 1.381, H21 1.079
C9: C8 1.381, F10 1.345, C11 1.382
F10: C9 1.345
C11: C9 1.382, C12 1.390, H22 1.080
C12: C6 1.397, C11 1.390, H23 1.082

Angles: C1–C2–C3 110°, C1–C2–C6 112°, C3–C2–C6 111°, C2–C3–C4 114°, C3–C4–O5 124°, C2–C6–C7 121°, C2–C6–C12 121°, C7–C6–C12 118°, C6–C7–C8 121°, C7–C8–C9 119°, C8–C9–F10 119°, C8–C9–C11 122°, F10–C9–C11 119°, C9–C11–C12 118°, C6–C12–C11 121°

C2 [C@@H]: H16, C3, C6 clockwise seen from C1

Positions:
C1 -1.060 -1.614 -1.465
C2 0.161 -0.857 -0.949
C3 0.645 0.149 -1.990
C4 2.036 0.669 -1.745
O5 2.807 0.196 -0.947
C6 -0.110 -0.178 0.376
C7 0.755 -0.356 1.454
C8 0.518 0.260 2.679
C9 -0.600 1.061 2.809
F10 -0.842 1.657 3.990
C11 -1.478 1.272 1.763
C12 -1.223 0.648 0.547
H13 -0.811 -2.170 -2.370
H14 -1.877 -0.935 -1.709
H15 -1.422 -2.318 -0.718
H16 0.969 -1.572 -0.787
H17 0.660 -0.304 -2.989
H18 -0.033 1.004 -2.063
H19 2.341 1.525 -2.374
H20 1.634 -0.972 1.330
H21 1.184 0.127 3.518
H22 -2.341 1.905 1.906
H23 -1.912 0.807 -0.272